Computed conformers of NC(=O)C(C(=O)O)C(=O)O (gas phase, atoms numbered as in the SMILES, hydrogens last, from a machine-learned potential, ±0.1 kcal/mol):

| conformer | shape | energy above the lowest (kcal/mol) |
| --- | --- | --- |
| 1 | H11-N1-C2-O3 -2°; N1-C2-C4-C5 -20°; C2-C4-C5-O6 28°; C4-C5-O7-H14 7°; C2-C4-C8-O9 161°; hydrogen bond N1-H···O6 1.82 Å; hydrogen bond O7-H···O9 1.59 Å; hydrogen bond O10-H···O3 1.55 Å | 0.00 |
| 2 | H11-N1-C2-O3 -4°; N1-C2-C4-C5 -122°; C2-C4-C5-O6 137°; C4-C5-O7-H14 10°; C2-C4-C8-O9 -29°; hydrogen bond N1-H···O9 1.96 Å; hydrogen bond O7-H···O3 1.78 Å | 3.64 |
| 3 | H11-N1-C2-O3 9°; N1-C2-C4-C5 56°; C2-C4-C5-O6 -71°; C4-C5-O7-H14 2°; C2-C4-C8-O9 -100°; hydrogen bond N1-H···O6 2.14 Å; hydrogen bond O7-H···O9 1.73 Å | 4.18 |
| 4 | H11-N1-C2-O3 4°; N1-C2-C4-C5 55°; C2-C4-C5-O6 -77°; C4-C5-O7-H14 -179°; C2-C4-C8-O9 173°; hydrogen bond N1-H···O6 2.25 Å; hydrogen bond O10-H···O3 1.67 Å | 5.44 |
| 5 | H11-N1-C2-O3 165°; N1-C2-C4-C5 127°; C2-C4-C5-O6 -141°; C4-C5-O7-H14 -9°; C2-C4-C8-O9 -130°; hydrogen bond O7-H···O3 1.77 Å | 6.79 |

15
NC(=O)C(C(=O)O)C(=O)O conformer 1, 0.00 kcal/mol
N 1.675 0.101 -1.400
C 1.239 0.297 -0.163
O 1.911 0.887 0.688
C -0.121 -0.308 0.228
C -1.073 -0.658 -0.941
O -0.648 -0.943 -2.037
O -2.353 -0.709 -0.666
C -0.798 0.412 1.417
O -1.991 0.291 1.617
O -0.032 1.085 2.227
H 2.576 0.474 -1.639
H 1.071 -0.363 -2.067
H 0.140 -1.288 0.646
H -2.486 -0.384 0.264
H 0.888 1.107 1.827

15
NC(=O)C(C(=O)O)C(=O)O conformer 2, 3.64 kcal/mol
N -1.080 1.625 0.760
C -0.067 0.803 1.043
O 0.471 0.737 2.144
C 0.465 -0.100 -0.065
C 0.360 -1.585 0.354
O -0.018 -2.429 -0.406
O 0.760 -1.839 1.593
C -0.127 0.050 -1.446
O -1.247 0.420 -1.697
O 0.766 -0.276 -2.380
H -1.454 2.177 1.512
H -1.572 1.525 -0.114
H 1.534 0.110 -0.125
H 0.895 -0.987 2.060
H 0.314 -0.229 -3.234

15
NC(=O)C(C(=O)O)C(=O)O conformer 3, 4.18 kcal/mol
N 1.156 1.791 -0.749
C 1.052 0.464 -0.536
O 1.786 -0.380 -1.003
C -0.094 0.074 0.428
C -1.420 0.633 -0.094
O -1.623 1.820 -0.042
O -2.286 -0.213 -0.623
C -0.031 -1.418 0.627
O -0.739 -2.220 0.061
O 0.893 -1.758 1.516
H 1.811 2.091 -1.448
H 0.387 2.391 -0.496
H 0.101 0.570 1.378
H -1.920 -1.121 -0.564
H 0.925 -2.724 1.545

15
NC(=O)C(C(=O)O)C(=O)O conformer 4, 5.44 kcal/mol
N 1.002 1.394 -1.279
C 0.759 0.111 -0.977
O 0.915 -0.805 -1.774
C 0.305 -0.127 0.469
C -0.909 0.742 0.744
O -0.833 1.926 0.953
O -2.055 0.071 0.655
C 0.070 -1.579 0.912
O -0.167 -1.795 2.068
O 0.154 -2.527 -0.005
H 1.266 1.618 -2.222
H 0.751 2.125 -0.636
H 1.088 0.262 1.118
H -2.771 0.696 0.829
H 0.425 -2.112 -0.856